## Vibrations of O=CC[C@H](C[SiH3])[C@H]1CO1, C6H12O2Si, computed (isolated molecules, harmonic)

Harmonic vibrations (cm^-1): 44, 69, 106, 128, 133, 152, 214, 232, 291, 334, 435, 466, 523, 624, 710, 746, 772, 794, 856, 883, 897, 949, 954, 966, 974, 980, 1022, 1099, 1122, 1138, 1162, 1180, 1190, 1233, 1268, 1289, 1320, 1355, 1396, 1425, 1450, 1454, 1466, 1534, 1780, 2236, 2240, 2258, 2925, 3020, 3031, 3032, 3057, 3092, 3108, 3155, 3204
Zero-point energy: 4.555 eV
Entropy at 298.15 K (vibrations below 60 cm^-1 counted as 60): 431.5 J/(mol K)
Rotational constants (GHz): 1.735, 0.953, 0.720